# Conformers (calculated, isolated molecules, atoms numbered as in the SMILES, hydrogens last, from a machine-learned potential, ±0.1 kcal/mol)

## c1cc2c([nH]1)NCC[C@H](NC[C@@H]1CCCCNC1)C2

| conformer | shape | ΔE (kcal/mol) |
| --- | --- | --- |
| 1 | C8-C9-N10-C11 170°; C9-N10-C11-C12 170°; N10-C11-C12-C13 56°; hydrogen bond N10-H···N17 2.14 Å | 0.00 |
| 2 | C8-C9-N10-C11 74°; C9-N10-C11-C12 169°; N10-C11-C12-C13 -178° | 3.88 |
| 3 | C8-C9-N10-C11 168°; C9-N10-C11-C12 -171°; N10-C11-C12-C13 -175° | 4.63 |
| 4 | C8-C9-N10-C11 161°; C9-N10-C11-C12 -78°; N10-C11-C12-C13 -54° | 4.88 |
| 5 | C8-C9-N10-C11 63°; C9-N10-C11-C12 50°; N10-C11-C12-C13 -174° | 5.26 |

## O=C(CC(F)(F)F)NCc1cccs1

| conformer | shape | ΔE (kcal/mol) |
| --- | --- | --- |
| 1 | O1-C2-C3-C4 124°; C2-C3-C4-F5 69°; O1-C2-N8-C9 -9°; C2-N8-C9-C10 -81°; N8-C9-C10-C11 83° | 0.00 |
| 2 | O1-C2-C3-C4 -133°; C2-C3-C4-F5 -68°; O1-C2-N8-C9 -5°; C2-N8-C9-C10 -81°; N8-C9-C10-C11 86° | 0.03 |
| 3 | O1-C2-C3-C4 130°; C2-C3-C4-F5 69°; O1-C2-N8-C9 -7°; C2-N8-C9-C10 -128°; N8-C9-C10-C11 -116° | 0.29 |
| 4 | O1-C2-C3-C4 -134°; C2-C3-C4-F5 -68°; O1-C2-N8-C9 2°; C2-N8-C9-C10 -155°; N8-C9-C10-C11 -110° | 0.30 |
| 5 | O1-C2-C3-C4 133°; C2-C3-C4-F5 67°; O1-C2-N8-C9 -3°; C2-N8-C9-C10 162°; N8-C9-C10-C11 120° | 0.31 |